# Vibrations, computed (isolated molecules, harmonic)

## CO[C@H]1C[C@H]2CNCC[C@H]21, C8H15NO

Vibrational wavenumbers, cm⁻¹: 88, 114, 163, 176, 246, 264, 316, 383, 425, 450, 475, 565, 638, 646, 766, 796, 828, 878, 910, 927, 967, 977, 1034, 1048, 1077, 1085, 1115, 1140, 1146, 1173, 1186, 1192, 1199, 1226, 1235, 1257, 1270, 1272, 1299, 1328, 1346, 1348, 1381, 1392, 1411, 1428, 1480, 1486, 1489, 1499, 1500, 1507, 1510, 1515, 2927, 2930, 2989, 2996, 3046, 3050, 3058, 3064, 3070, 3077, 3084, 3101, 3138, 3139, 3541
Zero-point energy: 6.186 eV
Entropy at 298.15 K (vibrations below 60 cm^-1 counted as 60): 392.1 J/(mol K)
Rotational constants (GHz): 2.601, 0.977, 0.815

## CO[C@H]1C[C@@H]2CNCC[C@H]21, C8H15NO

Vibrational wavenumbers, cm⁻¹: 110, 134, 138, 201, 255, 281, 329, 339, 368, 442, 468, 536, 600, 716, 767, 787, 839, 860, 893, 937, 955, 974, 986, 1020, 1050, 1117, 1124, 1126, 1160, 1168, 1179, 1188, 1194, 1226, 1240, 1268, 1270, 1278, 1297, 1314, 1336, 1360, 1379, 1386, 1408, 1420, 1480, 1483, 1484, 1494, 1496, 1500, 1506, 1518, 2991, 3001, 3015, 3022, 3023, 3025, 3040, 3063, 3068, 3075, 3088, 3091, 3137, 3138, 3516
Zero-point energy: 6.179 eV
Entropy at 298.15 K (vibrations below 60 cm^-1 counted as 60): 391.0 J/(mol K)
Rotational constants (GHz): 2.398, 0.999, 0.790

## COC(=O)C#COCCc1ccccc1/C=N\O, C13H13NO4

Vibrational wavenumbers, cm⁻¹: 4, 23, 32, 38, 62, 75, 102, 111, 144, 159, 182, 201, 218, 262, 298, 306, 322, 380, 428, 452, 462, 468, 494, 523, 548, 586, 604, 634, 700, 756, 758, 764, 798, 831, 847, 868, 890, 916, 937, 949, 976, 1005, 1016, 1047, 1072, 1074, 1129, 1166, 1179, 1185, 1207, 1226, 1237, 1250, 1310, 1315, 1326, 1342, 1352, 1381, 1388, 1422, 1481, 1488, 1497, 1502, 1508, 1514, 1522, 1620, 1653, 1691, 1762, 2332, 3053, 3066, 3076, 3105, 3149, 3155, 3158, 3173, 3182, 3191, 3205, 3221, 3838
Zero-point energy: 6.564 eV
Entropy at 298.15 K (vibrations below 60 cm^-1 counted as 60): 574.7 J/(mol K)
Rotational constants (GHz): 0.732, 0.198, 0.176